Enthalpies of homolysis (computed, isolated molecules, 298.15 K, ±2 kJ/mol)

O=C(CBr)NCCO:

bond: radicals formed | enthalpy of homolysis (kJ/mol)
C-C: O=[C]NCCO + [CH2]Br | 365
C-Br: [CH2]C(=O)NCCO + bromine atom, [Br] | 277
C-N: O=[C]CBr + [NH]CCO | 409
C-N: [NH]C(=O)CBr + [CH2]CO | 420
C-C: [CH2]NC(=O)CBr + [CH2]O | 344
C-O: [CH2]CNC(=O)CBr + hydroxyl radical, [OH] | 403
C-H: O=C([CH]Br)NCCO + hydrogen atom, [H] | 395
N-H: O=C(CBr)[N]CCO + hydrogen atom, [H] | 458
C-H: O=C(CBr)N[CH]CO + hydrogen atom, [H] | 393
C-H: O=C(CBr)NC[CH]O + hydrogen atom, [H] | 388
O-H: [O]CCNC(=O)CBr + hydrogen atom, [H] | 444

O=C(CBr)NCCc1ccccc1:

C-C: O=[C]NCCc1ccccc1 + [CH2]Br | 365
C-Br: [CH2]C(=O)NCCc1ccccc1 + bromine atom, [Br] | 278
C-N: O=[C]CBr + [NH]CCc1ccccc1 | 415
C-N: [NH]C(=O)CBr + [CH2]Cc1ccccc1 | 420
C-C: [CH2]NC(=O)CBr + benzyl radical, [CH2]c1ccccc1 | 305
C-C: [CH2]CNC(=O)CBr + phenyl radical, [c]1ccccc1 | 438
C-H: O=C([CH]Br)NCCc1ccccc1 + hydrogen atom, [H] | 394
N-H: O=C(CBr)[N]CCc1ccccc1 + hydrogen atom, [H] | 462
C-H: O=C(CBr)N[CH]Cc1ccccc1 + hydrogen atom, [H] | 391
C-H: O=C(CBr)NC[CH]c1ccccc1 + hydrogen atom, [H] | 375
C-H: O=C(CBr)NCCc1[c]cccc1 + hydrogen atom, [H] | 470
C-H: O=C(CBr)NCCc1c[c]ccc1 + hydrogen atom, [H] | 471
C-H: O=C(CBr)NCCc1cc[c]cc1 + hydrogen atom, [H] | 473